Computed enthalpies of isomers (gas phase, 298.15 K)

**C10H11N5S (±3 kJ/mol)**

isomer: enthalpy above the lowest of these (kJ/mol)
N#Cc1nnc2c(n1)[C@H]1CCNC[C@@H]1SC2: 60.8
c1ncc(CNc2nsc3c2CCC3)nn1: 55.7
Nc1cc(S)c(NCc2cccnc2)nn1: 0.0
C/C(=C/c1ccc2nc(S)nnc2n1)CN: 59.3
C=Cc1cnc([C@H](C)Sc2cnn[nH]2)cn1: 80.2

**C9H10F2S (±2 kJ/mol)**

CSCc1cccc(C(F)F)c1: 5.8
C#CC/C=C/S[C@H](C=C)C(F)F: 303.5
CS[C@H](c1ccccc1)C(F)F: 8.7
FC(F)CSCc1ccccc1: 0.0

**C14H19NO3Si (±1.2 kJ/mol)**

C=C[C@H](O)[Si](C)(C)c1ccc(C)c(/C=C\[N+](=O)[O-])c1: 16.5
C=C[C@H](O)[Si](C)(C)c1ccc(C)c(/C=C/[N+](=O)[O-])c1: 0.0

**C9H12N2O5S (±1.1 kJ/mol)**

COC(=O)c1ncc(S(=O)(=O)[C@H]2CC[C@@H]2O)[nH]1: 7.2
COC(=O)c1ncc(S(=O)(=O)[C@H]2CC[C@H]2O)[nH]1: 0.0

**C14H12FNO2 (±1.2 kJ/mol)**

O/N=C(/Cc1ccc(F)cc1)Oc1ccccc1: 0.0
O/N=C(\Cc1ccc(F)cc1)Oc1ccccc1: 0.7

**C9H15BrN2O3 (±1 kJ/mol)**

CO[C@H]1C[C@H](C)[C@H](O)NCO[C@@]1(Br)C#N: 2.0
CO[C@H]1C[C@@H](C)[C@H](O)NCO[C@]1(Br)C#N: 5.7
CO[C@H]1C[C@H](C)[C@H](O)NCO[C@]1(Br)C#N: 13.9
CO[C@H]1C[C@H](C)[C@@H](O)NCO[C@@]1(Br)C#N: 0.0

**C11H21N4O3P (±1.2 kJ/mol)**

CO[C@H](Nc1nc([C@H](C=O)CP(C)C)no1)N(C)C: 0.0
CO[C@H](Nc1nc([C@@H](C=O)CP(C)C)no1)N(C)C: 8.6

**C8H15FO (±0.8 kJ/mol)**

OCC[C@@H]1CC[C@H](F)CC1: 0.0
OCC[C@@H]1CC[C@@H](F)CC1: 2.8